Calculated bonds broken and formed (gas phase, 298.15 K, bond dissociation enthalpies in kJ/mol, ±2 kJ/mol)

COCNC(=O)OCCc1ccccc1 + [H][H] → O=COCCc1ccccc1 + COCN
Broken: C-N in COCNC(=O)OCCc1ccccc1 430.6, H-H in [H][H] 435.4
Formed: C-H in O=COCCc1ccccc1 414.5, N-H in COCN 428.2
ΔH = 866.0 - 842.7 = 23.3 kJ/mol

CC(C)c1cc(C(C)C)[nH]n1 + [H][H] → CCc1cc(C(C)C)[nH]n1 + C
Broken: C-C in CC(C)c1cc(C(C)C)[nH]n1 330.3, H-H in [H][H] 435.4
Formed: C-H in CCc1cc(C(C)C)[nH]n1 373.7, C-H in C 438.0
ΔH = 765.7 - 811.7 = -46.0 kJ/mol

COP(=O)(CNC(C)=O)OC + S → CS + COP(=O)(CNC=O)OC
Broken: C-C in COP(=O)(CNC(C)=O)OC 375.9, S-H in S 380.5
Formed: C-S in CS 311.1, C-H in COP(=O)(CNC=O)OC 398.7
ΔH = 756.4 - 709.8 = 46.6 kJ/mol